Distorted molecules, calculated positions (Å) and forces (eV/Å, ±0.009). Atoms in the order of the SMILES, hydrogens last

c1ccc(C[C@H]2CCO2)cc1:

Energy above the relaxed shape: 0.369 eV

23
positions, forces
C -0.870 -2.251 -1.788 -0.011 0.027 -0.010
C 0.359 -2.278 -1.136 0.014 -0.021 0.012
C 0.949 -1.096 -0.703 -0.008 0.001 -0.001
C 0.318 0.132 -0.913 0.025 0.017 0.009
C 0.935 1.405 -0.405 -0.007 -0.006 0.018
C 0.778 1.608 1.095 0.011 -0.089 -0.057
C -0.589 1.308 1.730 2.116 -4.516 -3.724
C 0.147 0.175 2.454 0.007 -0.042 -0.071
O 1.406 0.550 1.854 0.023 0.005 0.006
C -0.910 0.147 -1.572 -0.020 -0.005 -0.014
C -1.503 -1.034 -2.009 0.014 -0.016 0.016
H -1.326 -3.171 -2.126 -0.005 -0.009 -0.006
H 0.859 -3.221 -0.965 -0.005 0.011 -0.005
H 1.899 -1.119 -0.189 0.006 -0.001 0.006
H 2.005 1.417 -0.624 0.010 0.002 -0.008
H 0.490 2.264 -0.912 -0.004 0.003 -0.005
H 1.201 2.576 1.371 -0.007 0.016 0.013
H -0.924 2.000 2.296 -2.229 4.675 3.854
H -1.361 0.988 1.034 0.065 -0.066 -0.038
H 0.187 0.250 3.540 -0.010 0.009 -0.002
H -0.145 -0.834 2.160 0.014 0.006 0.012
H -1.407 1.093 -1.749 0.007 0.000 0.001
H -2.454 -1.001 -2.521 -0.008 0.000 -0.006

C=C[C@H](OC(=O)CO)SC:

Energy above the relaxed shape: 0.765 eV

20
positions, forces
C -1.756 1.714 0.945 1.310 -1.155 -2.690
C -0.690 1.225 1.565 0.971 -0.179 2.909
C 0.427 0.367 0.983 -0.128 0.990 1.497
O 0.168 0.289 -0.421 1.380 -0.265 -0.170
C 1.315 0.136 -1.168 -1.939 -0.540 0.354
O 2.395 0.164 -0.673 1.097 0.040 -0.353
C 0.972 -0.149 -2.627 2.284 1.519 -0.063
O 2.233 -0.210 -3.371 -1.700 0.064 0.737
S 0.500 -1.310 1.828 0.198 1.601 -0.539
C -1.201 -1.762 1.629 -0.428 -0.377 -2.893
H -2.446 2.343 1.405 -1.015 0.778 0.722
H -1.831 1.518 -0.168 -0.201 0.323 1.518
H -0.531 1.423 2.716 -0.370 -0.392 -2.377
H 1.415 0.877 1.290 -1.381 -0.956 -1.039
H 0.366 0.707 -2.965 0.101 -0.547 -0.166
H 0.460 -1.079 -2.690 -0.575 -0.631 -0.104
H 2.889 -0.175 -2.669 0.350 -0.005 -0.037
H -1.215 -2.784 1.904 -0.229 -1.038 0.526
H -1.450 -1.792 0.495 0.269 0.320 1.842
H -1.958 -1.215 2.157 0.008 0.448 0.325